Calculated electron affinities of radicals (isolated molecules, 298.15 K, ±0.5 kcal/mol)

{"radical": "[NH]C(=O)C1CC(C(=O)O)CCC1=O", "anion": "[NH-]C(=O)C1CC(C(=O)O)CCC1=O", "electron_affinity_kcal_per_mol": 78.8}
{"radical": "NC(=O)[C]1CC(C(=O)O)CCC1=O", "anion": "NC(=O)[C-]1CC(C(=O)O)CCC1=O", "electron_affinity_kcal_per_mol": 64.9}
{"radical": "NC(=O)C1C[C](C(=O)O)CCC1=O", "anion": "NC(=O)C1C[C-](C(=O)O)CCC1=O", "electron_affinity_kcal_per_mol": 50.9}
{"radical": "NC(=O)C1CC(C([O])=O)CCC1=O", "anion": "NC(=O)C1CC(C(=O)[O-])CCC1=O", "electron_affinity_kcal_per_mol": 90.0}
{"radical": "NC(=O)C1CC(C(=O)O)C[CH]C1=O", "anion": "NC(=O)C1CC(C(=O)O)C[CH-]C1=O", "electron_affinity_kcal_per_mol": 56.9}
{"radical": "CC[N]C(=O)NCC1CC1", "anion": "CC[N-]C(=O)NCC1CC1", "electron_affinity_kcal_per_mol": 54.7}
{"radical": "CCNC(=O)[N]CC1CC1", "anion": "CCNC(=O)[N-]CC1CC1", "electron_affinity_kcal_per_mol": 55.5}
{"radical": "[CH2]C(=O)OC(CBr)COC", "anion": "[CH2-]C(=O)OC(CBr)COC", "electron_affinity_kcal_per_mol": 49.2}
{"radical": "[O]CCOC(=O)c1cccc(Cl)c1", "anion": "O=C(OCC[O-])c1cccc(Cl)c1", "electron_affinity_kcal_per_mol": 53.1}
{"radical": "[CH2]C(=O)NCCOC(F)(F)F", "anion": "[CH2-]C(=O)NCCOC(F)(F)F", "electron_affinity_kcal_per_mol": 42.0}
{"radical": "CC(=O)[N]CCOC(F)(F)F", "anion": "CC(=O)[N-]CCOC(F)(F)F", "electron_affinity_kcal_per_mol": 71.5}
{"radical": "O=C(OCCl)[C](O)C1CC1", "anion": "O=C(OCCl)[C-](O)C1CC1", "electron_affinity_kcal_per_mol": 37.7}
{"radical": "[O]C(C(=O)OCCl)C1CC1", "anion": "O=C(OCCl)C([O-])C1CC1", "electron_affinity_kcal_per_mol": 62.7}
{"radical": "[O]S(=O)(=O)CCF", "anion": "O=S(=O)([O-])CCF", "electron_affinity_kcal_per_mol": 111.3}
{"radical": "O=S(=O)(O)[CH]CF", "anion": "O=S(=O)(O)[CH-]CF", "electron_affinity_kcal_per_mol": 62.5}
{"radical": "[CH2]S(=O)(=O)C1CCN(Br)C(=O)C1", "anion": "[CH2-]S(=O)(=O)C1CCN(Br)C(=O)C1", "electron_affinity_kcal_per_mol": 64.1}
{"radical": "CS(=O)(=O)[C]1CCN(Br)C(=O)C1", "anion": "CS(=O)(=O)[C-]1CCN(Br)C(=O)C1", "electron_affinity_kcal_per_mol": 56.0}
{"radical": "CS(=O)(=O)C1[CH]C(=O)N(Br)CC1", "anion": "CS(=O)(=O)C1[CH-]C(=O)N(Br)CC1", "electron_affinity_kcal_per_mol": 60.5}
{"radical": "[C]#CC1NC1C=O", "anion": "[C-]#CC1NC1C=O", "electron_affinity_kcal_per_mol": 82.0}
{"radical": "C#CC1[N]C1C=O", "anion": "C#CC1[N-]C1C=O", "electron_affinity_kcal_per_mol": 48.9}
{"radical": "C#CC1N[C]1C=O", "anion": "C#CC1N[C-]1C=O", "electron_affinity_kcal_per_mol": 42.7}